Computed tautomeric equilibria (gas phase, 298.15 K, ±0.02 eV):

tautomer A: tautomer B, ΔH (A to B) (eV), ΔG (A to B) (eV), B at equilibrium (%)
CC(=O)ON=CCCO: C=C(O)ON=CCCO, 1.063, 1.085, <1
CC(C)c1cnc(N(C)C)cn1: CC(C)=C1C=NC(N(C)C)=CN1, 1.165, 1.143, <1
N#CN1CC(c2ccccc2)CC1=O: N#CN1CC(c2ccccc2)C=C1O, 0.988, 0.983, <1
CC(=O)OC1CN1CF: C=C(O)OC1CN1CF, 1.125, 1.151, <1
O=C1NC(=O)C(C2CCC2)C1F: OC1=NC(O)=C(C2CCC2)C1F, 1.456, 1.444, <1
O=C1NC(=O)C(C2CCC2)C1F: O=C1NC(O)=C(C2CCC2)C1F, 0.973, 0.953, <1
O=C1NC(=O)C(C2CCC2)C1F: OC1=NC(O)=C(F)C1C1CCC1, 1.521, 1.512, <1
O=C1NC(=O)C(C2CCC2)C1F: O=C1N=C(O)C(C2CCC2)C1F, 0.698, 0.695, <1
CC(N)C(=O)OCC(C)(C)C: C=C(N)C(O)OCC(C)(C)C, 0.981, 1.008, <1
CC(N)C(=O)OCC(C)(C)C: CC(=N)C(O)OCC(C)(C)C, 0.766, 0.777, <1
CC(N)C(=O)OCC(C)(C)C: CC(N)=C(O)OCC(C)(C)C, 0.998, 1.015, <1
O=C(CO)Cc1ccncc1: O=CC(O)Cc1ccncc1, 0.136, 0.151, <1
O=C(CO)Cc1ccncc1: O=C(C=C1C=CNC=C1)CO, 0.384, 0.398, <1
O=C(CO)Cc1ccncc1: OC=C(O)Cc1ccncc1, 0.376, 0.377, <1
O=C(CO)Cc1ccncc1: OCC(O)=Cc1ccncc1, 0.325, 0.339, <1
NC(=O)N1CCOC(O)C1: N=C(O)N1CCOC(O)C1, 0.712, 0.671, <1
Cc1c(NN)nc(C(N)=O)c(F)c1C(=O)O: C=c1c(=NN)[nH]c(C(=N)O)c(F)c1=C(O)O, 2.051, 2.112, <1
Cc1c(NN)nc(C(N)=O)c(F)c1C(=O)O: C=C1C(NN)=NC(C(N)=O)C(F)=C1C(=O)O, 0.947, 0.973, <1
Cc1c(NN)nc(C(N)=O)c(F)c1C(=O)O: C=C1C(NN)=NC(C(=N)O)=C(F)C1C(=O)O, 1.503, 1.525, <1
Cc1c(NN)nc(C(N)=O)c(F)c1C(=O)O: CC1=C(N=N)NC(C(N)=O)=C(F)C1=C(O)O, 1.559, 1.589, <1
O=C(NC1CNCCCNC1)NC1CCOC1: OC(=NC1CCOC1)NC1CNCCCNC1, 0.661, 0.725, <1
O=C(NC1CNCCCNC1)NC1CCOC1: OC(=NC1CNCCCNC1)NC1CCOC1, 0.839, 0.866, <1
COC(=O)c1cc(O)ccn1: COC(=O)C1=NC=CC(=O)C1, 0.878, 0.839, <1
COC(=O)c1cc(O)ccn1: COC(=O)c1cc(=O)cc[nH]1, 0.004, -0.001, 51
O=[N+]([O-])C1CCCC(OS(=O)(=O)O)C1: O=S(=O)(O)OC1CCCC(=[N+]([O-])O)C1, 0.516, 0.492, <1